Bond dissociation enthalpies (computed, gas phase, 298.15 K, some bonds left out, ±0.02 eV)

**CC(C)(C)C(=O)CC(=O)Br**

bond: radicals formed | bond dissociation enthalpy (eV)
- C-Br: CC(C)(C)C(=O)C[C]=O + bromine atom, [Br] | 2.988
- C-C: CC(C)(C)[C]=O + [CH2]C(=O)Br | 3.279
- C-C: methyl radical, [CH3] + C[C](C)C(=O)CC(=O)Br | 3.329
- C-C: tert-butyl radical, C[C](C)C + O=[C]CC(=O)Br | 3.558
- C-H: CC(C)(C)C(=O)[CH]C(=O)Br + hydrogen atom, [H] | 4.115
- C-H: [CH2]C(C)(C)C(=O)CC(=O)Br + hydrogen atom, [H] | 4.402

**CC(=O)N(C)CCCO**

- C-C: [CH2]N(C)C(C)=O + [CH2]CO | 3.732
- C-C: methyl radical, [CH3] + CN([C]=O)CCCO | 3.798
- C-N: CC(=O)[N]CCCO + methyl radical, [CH3] | 3.886
- C-C: [CH2]CN(C)C(C)=O + [CH2]O | 3.984
- C-H: [CH2]N(CCCO)C(C)=O + hydrogen atom, [H] | 3.986
- C-N: acetyl radical, C[C]=O + C[N]CCCO | 4.002
- C-N: C[N]C(C)=O + [CH2]CCO | 4.094
- C-H: CC(=O)N(C)CC[CH]O + hydrogen atom, [H] | 4.110
- C-O: [CH2]CCN(C)C(C)=O + hydroxyl radical, [OH] | 4.275
- C-H: [CH2]C(=O)N(C)CCCO + hydrogen atom, [H] | 4.282
- C-H: CC(=O)N(C)[CH]CCO + hydrogen atom, [H] | 4.282
- C-H: CC(=O)N(C)C[CH]CO + hydrogen atom, [H] | 4.368
- O-H: CC(=O)N(C)CCC[O] + hydrogen atom, [H] | 4.689

**COc1cc(CO)nc(Cl)n1**

- C-H: COc1cc([CH]O)nc(Cl)n1 + hydrogen atom, [H] | 3.430
- C-O: methyl radical, [CH3] + [O]c1cc(CO)nc(Cl)n1 | 3.546
- C-O: [CH2]c1cc(OC)nc(Cl)n1 + hydroxyl radical, [OH] | 3.680
- C-Cl: COc1cc(CO)n[c]n1 + chlorine atom, [Cl] | 4.060
- C-C: COc1c[c]nc(Cl)n1 + [CH2]O | 4.295
- C-H: [CH2]Oc1cc(CO)nc(Cl)n1 + hydrogen atom, [H] | 4.311
- O-H: COc1cc(C[O])nc(Cl)n1 + hydrogen atom, [H] | 4.594
- C-O: methoxy radical, C[O] + OCc1c[c]nc(Cl)n1 | 4.675
- C-H: COc1[c]c(CO)nc(Cl)n1 + hydrogen atom, [H] | 5.073